# Bonds broken and formed, computed (isolated molecules, 298.15 K, bond dissociation enthalpies in kJ/mol, ±2 kJ/mol)

COC(=O)c1ccc(N(C)C)s1 + ClCl (chlorine) → Cl (hydrogen chloride) + COC(=O)c1cc(Cl)c(N(C)C)s1: ΔH -108.7 kJ/mol
  broken: H-C in COC(=O)c1ccc(N(C)C)s1 484.4, Cl-Cl in ClCl (chlorine) 242.0
  formed: H-Cl in Cl (hydrogen chloride) 431.1, C-Cl in COC(=O)c1cc(Cl)c(N(C)C)s1 404.0

CN1CC2CCCC2C1 + CCl (chloromethane) → C (methane) + ClCN1CC2CCCC2C1: ΔH -42.6 kJ/mol
  broken: H-C in CN1CC2CCCC2C1 388.3, C-Cl in CCl (chloromethane) 349.7
  formed: H-C in C (methane) 438.0, C-Cl in ClCN1CC2CCCC2C1 342.6

C=CC(SC=Cc1ccncc1)C(=O)O + C (methane) → C=CC(SC=Cc1ccncc1)C(C)=O + O (water): ΔH 36.6 kJ/mol
  broken: C-O in C=CC(SC=Cc1ccncc1)C(=O)O 456.0, C-H in C (methane) 438.0
  formed: C-C in C=CC(SC=Cc1ccncc1)C(C)=O 361.0, O-H in O (water) 496.4